**Conformers, computed (gas phase, atoms numbered as in the SMILES, hydrogens last, ±0.1 kcal/mol)**

C=Cc1cc(C(C)(C)C)n[nH]1

conformer	shape	energy above the lowest (kcal/mol)
1	C1-C2-C3-C4 179°; C4-C5-C6-C7 0°	0.00
2	C1-C2-C3-C4 -1°; C4-C5-C6-C7 0°	0.14
3	C1-C2-C3-C4 0°; C4-C5-C6-C7 -60°	0.27

C=Cc1cc(C(F)(F)F)[nH]n1

conformer	shape	energy above the lowest (kcal/mol)
1	C1-C2-C3-C4 0°; C4-C5-C6-F7 -180°	0.00
2	C1-C2-C3-C4 180°; C4-C5-C6-F7 180°	0.76

C=Cc1cc(CN)[nH]n1

conformer	shape	energy above the lowest (kcal/mol)
1	C1-C2-C3-C4 1°; C4-C5-C6-N7 -152°; C5-C6-N7-H16 72°	0.00
2	C1-C2-C3-C4 -177°; C4-C5-C6-N7 -152°; C5-C6-N7-H16 -169°	0.94
3	C1-C2-C3-C4 -1°; C4-C5-C6-N7 90°; C5-C6-N7-H16 -57°	2.07
4	C1-C2-C3-C4 2°; C4-C5-C6-N7 28°; C5-C6-N7-H16 64°	2.36
5	C1-C2-C3-C4 -178°; C4-C5-C6-N7 -87°; C5-C6-N7-H16 -57°	3.02

C=Cc1cc(N(C)C)n[nH]1

conformer	shape	energy above the lowest (kcal/mol)
1	C1-C2-C3-C4 -175°; C4-C5-N6-C7 164°	0.00
2	C1-C2-C3-C4 1°; C4-C5-N6-C7 28°	0.02

C=Cc1cc(S(C)(=O)=O)n[nH]1

conformer	shape	energy above the lowest (kcal/mol)
1	C1-C2-C3-C4 -175°; C4-C5-S6-C7 128°	0.00
2	C1-C2-C3-C4 180°; C4-C5-S6-C7 -179°	0.57
3	C1-C2-C3-C4 0°; C4-C5-S6-C7 -180°	0.70

C=Cc1cc([SiH3])[nH]n1

conformer	shape	energy above the lowest (kcal/mol)
1	C1-C2-C3-C4 1°	0.00
2	C1-C2-C3-C4 -180°	0.73